## Electron affinities of radicals, calculated (gas phase, 298.15 K, from a machine-learned potential, ±2 kJ/mol)

| radical | anion | electron affinity (kJ/mol) |
| --- | --- | --- |
| CCC1CCC(C)[N]1 | CCC1CCC(C)[N-]1 | 88 |
| CCC1CCC(N[NH])(C(F)(F)F)OC1C=O | CCC1CCC(N[NH-])(C(F)(F)F)OC1C=O | 103 |
| CCC1CCC([NH])CS1 | CCC1CCC([NH-])CS1 | 112 |